Relaxed molecules: calculated positions (pm); atoms in the order of the SMILES, hydrogens last

Positions:
O1 91.6 278.0 -215.7
C2 85.9 245.9 -99.7
C3 119.6 107.5 -46.9
C4 176.8 22.0 -155.7
C5 263.5 -78.8 -147.6
N6 323.4 -127.0 -24.4
O7 285.2 -81.5 82.9
O8 410.1 -212.1 -37.3
C9 -7.7 46.6 9.4
C10 -12.9 1.6 141.1
C11 -129.6 -54.2 191.7
C12 -240.0 -63.6 108.5
N13 -363.8 -122.2 161.6
O14 -362.0 -163.5 276.6
O15 -460.8 -125.8 87.5
C16 -238.2 -19.3 -22.8
C17 -120.9 36.2 -71.9
H18 52.2 317.0 -22.4
H19 190.3 119.5 34.9
H20 143.4 46.1 -255.9
H21 299.4 -134.1 -232.7
H22 75.0 8.4 203.5
H23 -136.0 -90.1 293.2
H24 -326.8 -28.2 -83.6
H25 -117.6 71.7 -174.1

Bonds of each atom but hydrogen, with their lengths:
O1: C2 120.5
C2: O1 120.5, C3 151.9, H18 110.3
C3: C2 151.9, C4 149.7, C9 151.9, H19 108.8
C4: C3 149.7, C5 133.2, H20 108.3
C5: C4 133.2, N6 145.2, H21 107.7
N6: C5 145.2, O7 122.6, O8 122.2
O7: N6 122.6
O8: N6 122.2
C9: C3 151.9, C10 139.3, C17 139.8
C10: C9 139.3, C11 138.9, H22 108.0
C11: C10 138.9, C12 138.6, H23 107.9
C12: C11 138.6, N13 146.9, C16 138.6
N13: C12 146.9, O14 122.2, O15 122.1
O14: N13 122.2
O15: N13 122.1
C16: C12 138.6, C17 138.7, H24 107.8
C17: C9 139.8, C16 138.7, H25 108.2

Double bonds: O1=C2, C4=C5, N6=O7, N13=O14
Aromatic bonds: C9:C10, C9:C17, C10:C11, C11:C12, C12:C16, C16:C17

SMILES: O=C[C@H](/C=C\[N+](=O)[O-])c1ccc([N+](=O)[O-])cc1

Positions:
C1 -60.2 -468.1 12.7
O2 35.0 -391.3 83.6
C3 57.4 -265.1 39.0
C4 -4.6 -208.5 -71.9
C5 26.0 -77.4 -108.0
C6 116.9 -1.5 -35.5
C7 143.7 143.1 -70.0
C8 293.1 165.5 -78.1
O9 354.1 243.7 -9.6
C10 77.6 240.5 28.4
C11 -71.6 224.6 27.6
C12 -136.5 139.2 116.2
C13 -274.2 123.1 106.7
N14 -350.5 185.0 16.3
C15 -287.8 267.3 -68.1
C16 -150.7 290.1 -66.5
C17 178.9 -60.3 75.2
C18 150.0 -190.3 112.3
H19 -65.3 -563.8 63.5
H20 -29.2 -483.6 -90.8
H21 -158.3 -420.6 14.5
H22 -76.6 -263.8 -130.1
H23 -24.0 -33.4 -193.4
H24 104.5 161.2 -170.7
H25 345.3 102.0 -152.0
H26 105.3 342.4 1.3
H27 117.3 222.0 128.1
H28 -80.7 84.9 191.3
H29 -325.9 56.8 174.9
H30 -350.4 317.7 -140.6
H31 -106.6 358.5 -137.8
H32 250.2 -3.2 133.6
H33 197.6 -236.2 197.8

Bonds of each atom but hydrogen, with their lengths:
C1: O2 141.4, H19 108.5, H20 109.1, H21 109.0
O2: C1 141.4, C3 135.7
C3: O2 135.7, C4 139.1, C18 139.8
C4: C3 139.1, C5 139.4, H22 107.8
C5: C4 139.4, C6 138.9, H23 108.3
C6: C5 138.9, C7 151.1, C17 139.8
C7: C6 151.1, C8 151.3, C10 153.4, H24 109.6
C8: C7 151.3, O9 120.5, H25 110.5
O9: C8 120.5
C10: C7 153.4, C11 150.0, H26 109.0, H27 108.9
C11: C10 150.0, C12 139.1, C16 139.3
C12: C11 139.1, C13 139.0, H28 108.2
C13: C12 139.0, N14 133.5, H29 108.3
N14: C13 133.5, C15 133.5
C15: N14 133.5, C16 139.0, H30 108.2
C16: C11 139.3, C15 139.0, H31 108.2
C17: C6 139.8, C18 138.2, H32 108.4
C18: C3 139.8, C17 138.2, H33 108.1

Double bond: C8=O9
Aromatic bonds: C3:C4, C3:C18, C4:C5, C5:C6, C6:C17, C11:C12, C11:C16, C12:C13, C13:N14, N14:C15, C15:C16, C17:C18

SMILES: COc1ccc([C@H](C=O)Cc2ccncc2)cc1